A molecule relaxed and distorted, calculated positions (Å). Atoms in the order of the SMILES, hydrogens last

# C=C[C@@H](O)OC(=O)CCC(=O)O

3.94 eV higher:
atom	x (Å)	y (Å)	z (Å)
C1	-3.76	-0.60	2.22
C2	-2.82	-0.01	1.37
C3	-1.46	-0.06	1.50
O4	-0.85	-0.93	2.44
O5	-0.92	-0.39	0.02
C6	0.35	-0.25	-0.11
O7	1.17	-0.08	0.81
C8	0.80	-0.64	-1.39
C9	2.26	-0.24	-1.61
C10	2.23	1.34	-1.78
O11	1.28	1.91	-1.44
O12	3.62	1.94	-1.87
H13	-4.77	-0.68	2.00
H14	-3.35	-1.26	2.89
H15	-3.31	0.39	0.53
H16	-0.96	0.83	1.72
H17	-0.03	-0.86	2.54
H18	0.83	-1.73	-1.53
H19	0.08	-0.24	-2.20
H20	3.01	-0.58	-0.93
H21	2.61	-0.52	-2.86
H22	3.43	2.82	-1.82

Relaxed:
atom	x (Å)	y (Å)	z (Å)
C1	-3.69	-0.68	2.11
C2	-2.87	-0.05	1.28
C3	-1.38	-0.09	1.40
O4	-0.98	-1.03	2.33
O5	-0.89	-0.43	0.07
C6	0.44	-0.36	-0.05
O7	1.18	-0.10	0.87
C8	0.89	-0.69	-1.44
C9	2.28	-0.16	-1.71
C10	2.30	1.34	-1.71
O11	1.33	2.05	-1.58
O12	3.54	1.83	-1.88
H13	-4.76	-0.61	1.99
H14	-3.30	-1.29	2.92
H15	-3.24	0.56	0.47
H16	-0.97	0.89	1.63
H17	-0.04	-0.89	2.46
H18	0.88	-1.78	-1.53
H19	0.17	-0.30	-2.15
H20	2.99	-0.51	-0.96
H21	2.65	-0.50	-2.68
H22	3.47	2.79	-1.86